Computed heats of reaction (gas phase, 298.15 K, from a machine-learned potential, ±0.6 kcal/mol):

reaction	type	ΔH (kcal/mol)	ΔG (kcal/mol)
C=CC(SC=CC1CCC1)c1ccccc1 + BrBr = C=CC(SC(Br)C(Br)C1CCC1)c1ccccc1	addition of bromine to the C=C bond	-27.2	-14.7
C=CC(SC=CC1CCC1)c1ccccc1 + BrBr = BrCC(Br)C(SC=CC1CCC1)c1ccccc1	addition of bromine to the C=C bond	-27.8	-15.5
C=CC(SC=CC1CCC1)c1ccccc1 + ClCl = C=CC(SC=CC1CCC1)c1ccccc1Cl + Cl	chlorination of the aromatic ring	-28.8	-27.9
C=CC(SC=CC1CCC1)c1ccccc1 + [H][H] = C=CC(SC=CC(C)CC)c1ccccc1	opening of the four-membered ring with hydrogen	-34.9	-27.2
C=CC(SC=CC1CCC1)c1ccccc1 + C = C=CCSC=CC1CCC1 + Cc1ccccc1	exchange of groups with methane	3.7	0.2
C=CC(SC=CC1CCC1)c1ccccc1 + C=CC=C = C1=CCC(C(SC=CC2CCC2)c2ccccc2)CC1	Diels-Alder reaction with 1,3-butadiene	-39.4	-24.2
C=CC(SC=CC1CCC1)c1ccccc1 + C=CC=C = C=CC(SC1CC=CCC1C1CCC1)c1ccccc1	Diels-Alder reaction with 1,3-butadiene	-39.1	-23.5
C=CC(SC=CC1CCC1)c1ccccc1 + Br = CC(Br)C(SC=CC1CCC1)c1ccccc1	addition of hydrogen bromide to the C=C bond	-18.7	-7.1
C#CCO[SiH2]C(C)=O + C#N = C#CCO[SiH2]C(C)(O)C#N	addition of hydrogen cyanide to the carbonyl group	-16.0	-4.1
C#CCO[SiH2]C(C)=O + NO = C#CCO[SiH2]C(C)=NO + O	oxime formation	-16.9	-15.4
C#CCO[SiH2]C(C)=O + ClCl = C#CC(Cl)O[SiH2]C(C)=O + Cl	chlorination of a saturated carbon	-28.4	-27.7
C#CCO[SiH2]C(C)=O + CO = C#CCO[SiH2]C(C)(O)OC	addition of methanol to the carbonyl group	-10.7	2.9
C#CCO[SiH2]C(C)=O + CN = C#CCO[SiH2]C(C)=NC + O	imine formation with methylamine	-4.1	-3.1
C#CCO[SiH2]C(C)=O + O = C#CCO[SiH2]C(C)(O)O	hydration of the carbonyl group	-7.1	5.0
C#CCO[SiH2]C(C)=O + C = C#CCO[SiH2]C=O + CC	exchange of groups with methane	11.1	10.4
C#CCO[SiH2]C(C)=O + [H][H] = C=CCO[SiH2]C(C)=O	hydrogenation of the C#C bond to C=C	-42.4	-34.3
CSc1nn[nH]n1 + ClCl = ClCSc1nn[nH]n1 + Cl	chlorination of a saturated carbon	-25.1	-24.4
CSc1nn[nH]n1 + OO = CS(=O)c1nn[nH]n1 + O	oxidation of the sulfur atom with hydrogen peroxide	-43.6	-42.2